Bond dissociation enthalpies, computed (isolated molecules, 298.15 K, some bonds left out, ±0.5 kcal/mol):

**OCCOc1cnno1**

| bond | radicals formed | bond dissociation enthalpy (kcal/mol) |
| --- | --- | --- |
| C-O | [CH2]CO + [O]c1cnno1 | 62.3 |
| C-C | [CH2]O + [CH2]Oc1cnno1 | 87.7 |
| C-H | O[CH]COc1cnno1 + [H] | 94.7 |
| C-O | [OH] + [CH2]COc1cnno1 | 95.4 |
| C-H | OC[CH]Oc1cnno1 + [H] | 99.8 |
| O-H | [O]CCOc1cnno1 + [H] | 107.2 |
| C-H | OCCOc1[c]nno1 + [H] | 122.1 |

**OCCSc1cscn1**

| bond | radicals formed | bond dissociation enthalpy (kcal/mol) |
| --- | --- | --- |
| C-S | [CH2]CO + [S]c1cscn1 | 70.7 |
| C-C | [CH2]O + [CH2]Sc1cscn1 | 82.8 |
| C-S | OCC[S] + [c]1cscn1 | 90.3 |
| C-H | O[CH]CSc1cscn1 + [H] | 90.8 |
| C-O | [OH] + [CH2]CSc1cscn1 | 95.1 |
| C-H | OC[CH]Sc1cscn1 + [H] | 96.8 |
| O-H | [O]CCSc1cscn1 + [H] | 106.9 |
| C-H | OCCSc1cs[c]n1 + [H] | 112.0 |
| C-H | OCCSc1[c]scn1 + [H] | 119.8 |

**OCCc1cc[nH]c1**

| bond | radicals formed | bond dissociation enthalpy (kcal/mol) |
| --- | --- | --- |
| C-C | [CH2]O + [CH2]c1cc[nH]c1 | 76.5 |
| C-H | OC[CH]c1cc[nH]c1 + [H] | 90.1 |
| N-H | OCCC1=C[N]C=C1 + [H] | 94.3 |
| C-H | O[CH]Cc1cc[nH]c1 + [H] | 95.3 |
| C-O | [OH] + [CH2]Cc1cc[nH]c1 | 95.8 |
| O-H | [O]CCc1cc[nH]c1 + [H] | 105.8 |
| C-C | [CH2]CO + [c]1cc[nH]c1 | 110.4 |
| C-H | OCCc1[c]c[nH]c1 + [H] | 119.2 |
| C-H | OCCc1c[c][nH]c1 + [H] | 119.7 |
| C-H | OCCc1[c][nH]cc1 + [H] | 119.8 |

**OCCc1cccnn1**

| bond | radicals formed | bond dissociation enthalpy (kcal/mol) |
| --- | --- | --- |
| C-C | [CH2]O + [CH2]c1cccnn1 | 79.3 |
| C-H | OC[CH]c1cccnn1 + [H] | 90.6 |
| C-H | O[CH]Cc1cccnn1 + [H] | 93.8 |
| C-O | [OH] + [CH2]Cc1cccnn1 | 97.1 |
| C-C | [CH2]CO + [c]1cccnn1 | 103.9 |
| O-H | [O]CCc1cccnn1 + [H] | 107.3 |
| C-H | OCCc1cc[c]nn1 + [H] | 109.2 |
| C-H | OCCc1[c]ccnn1 + [H] | 111.4 |
| C-H | OCCc1c[c]cnn1 + [H] | 111.4 |

**OCCc1ccnnn1**

| bond | radicals formed | bond dissociation enthalpy (kcal/mol) |
| --- | --- | --- |
| C-C | [CH2]O + [CH2]c1ccnnn1 | 79.0 |
| C-H | OC[CH]c1ccnnn1 + [H] | 90.7 |
| C-H | O[CH]Cc1ccnnn1 + [H] | 94.0 |
| C-O | [OH] + [CH2]Cc1ccnnn1 | 96.8 |
| C-C | [CH2]CO + [c]1ccnnn1 | 102.8 |
| O-H | [O]CCc1ccnnn1 + [H] | 106.8 |
| C-H | OCCc1c[c]nnn1 + [H] | 108.1 |
| C-H | OCCc1[c]cnnn1 + [H] | 111.4 |

**OCCc1ccns1**

| bond | radicals formed | bond dissociation enthalpy (kcal/mol) |
| --- | --- | --- |
| C-C | [CH2]O + [CH2]c1ccns1 | 74.6 |
| C-H | OC[CH]c1ccns1 + [H] | 88.5 |
| C-O | [OH] + [CH2]Cc1ccns1 | 95.4 |
| C-H | O[CH]Cc1ccns1 + [H] | 95.8 |
| O-H | [O]CCc1ccns1 + [H] | 106.0 |
| C-C | [CH2]CO + [c]1ccns1 | 108.6 |
| C-H | OCCc1c[c]ns1 + [H] | 110.6 |
| C-H | OCCc1[c]cns1 + [H] | 116.4 |